# Vibrations, calculated (isolated molecules, harmonic)

## CC(=O)COC(=O)c1cccc(F)c1, C10H9FO3

Frequencies (harmonic, cm-1): 27, 40, 48, 99, 115, 137, 160, 244, 281, 305, 332, 384, 430, 444, 457, 497, 534, 539, 630, 684, 688, 766, 783, 820, 837, 888, 912, 935, 938, 975, 1002, 1020, 1052, 1100, 1102, 1138, 1171, 1206, 1244, 1301, 1305, 1334, 1342, 1391, 1409, 1463, 1475, 1476, 1487, 1527, 1643, 1660, 1784, 1805, 3044, 3068, 3115, 3126, 3167, 3201, 3217, 3224, 3237
Zero-point energy: 108.3 kcal/mol
Entropy at 298.15 K (vibrations below 60 cm^-1 counted as 60): 475.2 J/(mol K)
Rotational constants (GHz): 1.649, 0.337, 0.304

## C=C/C=C/[S@](C)=O, C5H8OS

Frequencies (harmonic, cm-1): 77, 126, 168, 180, 229, 293, 303, 380, 446, 520, 646, 692, 764, 823, 939, 950, 960, 974, 981, 1033, 1118, 1159, 1231, 1306, 1322, 1329, 1450, 1454, 1472, 1628, 1685, 3043, 3150, 3151, 3155, 3160, 3165, 3173, 3249
Zero-point energy: 74.2 kcal/mol
Entropy at 298.15 K (vibrations below 60 cm^-1 counted as 60): 375.1 J/(mol K)
Rotational constants (GHz): 5.630, 1.030, 0.946

## C=C/C=C\[S@](C)=O, C5H8OS

Frequencies (harmonic, cm-1): 35, 130, 145, 200, 227, 291, 324, 373, 417, 602, 644, 697, 768, 796, 938, 942, 952, 974, 979, 1031, 1101, 1130, 1244, 1320, 1329, 1360, 1452, 1456, 1472, 1618, 1685, 3042, 3144, 3149, 3150, 3155, 3168, 3183, 3247
Zero-point energy: 74.2 kcal/mol
Entropy at 298.15 K (vibrations below 60 cm^-1 counted as 60): 376.5 J/(mol K)
Rotational constants (GHz): 5.097, 1.093, 1.057

## CS(=O)(=O)c1cc(/C(=N/O)OC(F)(F)F)cc2[nH]cnc12, C10H8F3N3O4S

Frequencies (harmonic, cm-1): 19, 22, 44, 60, 89, 98, 113, 156, 158, 216, 224, 237, 241, 246, 278, 296, 322, 348, 359, 375, 431, 449, 462, 477, 479, 527, 540, 560, 588, 600, 626, 645, 651, 665, 723, 750, 779, 794, 840, 868, 885, 898, 925, 942, 958, 980, 985, 1008, 1038, 1098, 1112, 1176, 1203, 1210, 1242, 1251, 1268, 1306, 1316, 1350, 1355, 1374, 1378, 1407, 1434, 1456, 1466, 1472, 1519, 1545, 1613, 1671, 1689, 3057, 3165, 3178, 3219, 3221, 3258, 3674, 3830
Zero-point energy: 120.8 kcal/mol
Entropy at 298.15 K (vibrations below 60 cm^-1 counted as 60): 581.8 J/(mol K)
Rotational constants (GHz): 0.489, 0.172, 0.140

## CN(C)[C@H](NCc1ccccc1)C(=O)O, C11H16N2O2

Frequencies (harmonic, cm-1): 15, 39, 56, 72, 116, 130, 171, 206, 232, 252, 272, 301, 342, 383, 402, 412, 422, 485, 528, 554, 588, 615, 628, 713, 725, 760, 775, 823, 844, 863, 902, 932, 964, 990, 995, 1007, 1019, 1047, 1067, 1072, 1080, 1107, 1118, 1156, 1173, 1189, 1196, 1209, 1226, 1240, 1261, 1307, 1316, 1339, 1358, 1386, 1405, 1421, 1442, 1474, 1488, 1488, 1504, 1511, 1512, 1522, 1529, 1537, 1634, 1655, 1839, 3002, 3006, 3009, 3043, 3082, 3088, 3090, 3124, 3127, 3169, 3178, 3188, 3196, 3207, 3523, 3536
Zero-point energy: 165.7 kcal/mol
Entropy at 298.15 K (vibrations below 60 cm^-1 counted as 60): 502.8 J/(mol K)
Rotational constants (GHz): 1.059, 0.374, 0.336

## CC(C)(C)CC(=O)OP(=O)(O)O, C6H13O5P

Frequencies (harmonic, cm-1): 18, 43, 49, 93, 166, 182, 208, 233, 251, 280, 288, 319, 331, 350, 366, 394, 416, 421, 436, 475, 487, 596, 658, 726, 780, 808, 902, 926, 933, 954, 955, 965, 968, 977, 1057, 1061, 1072, 1135, 1153, 1237, 1263, 1280, 1324, 1355, 1389, 1407, 1413, 1438, 1481, 1487, 1490, 1492, 1514, 1516, 1522, 1772, 3028, 3033, 3036, 3068, 3106, 3109, 3110, 3113, 3115, 3121, 3130, 3596, 3849
Zero-point energy: 126.1 kcal/mol
Entropy at 298.15 K (vibrations below 60 cm^-1 counted as 60): 486.8 J/(mol K)
Rotational constants (GHz): 1.767, 0.444, 0.422